# Computed bond dissociation enthalpies (gas phase, 298.15 K, machine-learned potential, ±0.02 eV)

## O=c1cc(C2CCC2)cc[nH]1

bond	radicals formed	bond dissociation enthalpy (eV)
C-H	O=c1cc(C2CCC2)[c]c[nH]1 + [H] (hydrogen atom)	5.041
C-H	O=c1[c]c(C2CCC2)cc[nH]1 + [H] (hydrogen atom)	5.016
C-H	O=c1cc(C2CCC2)c[c][nH]1 + [H] (hydrogen atom)	4.897
C-C	O=c1c[c]cc[nH]1 + [CH]1CCC1	4.491
C-H	O=c1cc(C2[CH]CC2)cc[nH]1 + [H] (hydrogen atom)	4.356
C-H	O=c1cc(C2C[CH]C2)cc[nH]1 + [H] (hydrogen atom)	4.344
N-H	O=C1C=C(C2CCC2)C=C[N]1 + [H] (hydrogen atom)	4.191
C-H	O=c1cc([C]2CCC2)cc[nH]1 + [H] (hydrogen atom)	3.735

## CC(CN)CCC(=O)O

bond	radicals formed	bond dissociation enthalpy (eV)
C-O	CC(CN)CC[C]=O + [OH] (hydroxyl radical)	4.768
O-H	CC(CN)CCC([O])=O + [H] (hydrogen atom)	4.760
C-H	[CH2]C(CN)CCC(=O)O + [H] (hydrogen atom)	4.410
N-H	CC(C[NH])CCC(=O)O + [H] (hydrogen atom)	4.301
C-H	CC([CH]CC(=O)O)CN + [H] (hydrogen atom)	4.192
C-H	C[C](CN)CCC(=O)O + [H] (hydrogen atom)	4.159
C-C	[CH2]CC(C)CN + O=[C]O	4.063
C-H	CC(CN)C[CH]C(=O)O + [H] (hydrogen atom)	4.054
C-H	CC([CH]N)CCC(=O)O + [H] (hydrogen atom)	3.989
C-C	[CH3] (methyl radical) + NC[CH]CCC(=O)O	3.862
C-C	C[CH]CN + [CH2]CC(=O)O	3.850
C-C	[CH2]C(C)CN + [CH2]C(=O)O	3.747
C-N	[CH2]C(C)CCC(=O)O + [NH2] (amino radical)	3.740
C-C	C[CH]CCC(=O)O + [CH2]N	3.517

## c1ncc(C2CCC2)s1

bond	radicals formed	bond dissociation enthalpy (eV)
C-H	[c]1ncsc1C1CCC1 + [H] (hydrogen atom)	4.960
C-H	[c]1ncc(C2CCC2)s1 + [H] (hydrogen atom)	4.813
C-C	[c]1cncs1 + [CH]1CCC1	4.800
C-H	[CH]1CCC1c1cncs1 + [H] (hydrogen atom)	4.362
C-H	[CH]1CC(c2cncs2)C1 + [H] (hydrogen atom)	4.361
C-H	c1ncc([C]2CCC2)s1 + [H] (hydrogen atom)	3.708

## C=Cc1ccccc1Cc1ccccc1

bond	radicals formed	bond dissociation enthalpy (eV)
C-C	[CH]=C (vinyl radical) + [c]1ccccc1Cc1ccccc1	5.009
C-H	C=Cc1ccccc1Cc1cc[c]cc1 + [H] (hydrogen atom)	4.896
C-H	C=Cc1cc[c]cc1Cc1ccccc1 + [H] (hydrogen atom)	4.892
C-H	C=Cc1c[c]ccc1Cc1ccccc1 + [H] (hydrogen atom)	4.889
C-H	C=Cc1ccccc1Cc1[c]cccc1 + [H] (hydrogen atom)	4.878
C-H	C=Cc1ccc[c]c1Cc1ccccc1 + [H] (hydrogen atom)	4.878
C-H	C=Cc1ccccc1Cc1c[c]ccc1 + [H] (hydrogen atom)	4.876
C-H	C=Cc1[c]cccc1Cc1ccccc1 + [H] (hydrogen atom)	4.863
C-H	[CH]=Cc1ccccc1Cc1ccccc1 + [H] (hydrogen atom)	4.852
C-H	C=[C]c1ccccc1Cc1ccccc1 + [H] (hydrogen atom)	4.403
C-C	[CH2]c1ccccc1C=C + [c]1ccccc1 (phenyl radical)	3.948
C-C	C=Cc1[c]cccc1 + [CH2]c1ccccc1 (benzyl radical)	3.892
C-H	C=Cc1ccccc1[CH]c1ccccc1 + [H] (hydrogen atom)	3.632

## CCCN=CCCc1ccccc1

bond	radicals formed	bond dissociation enthalpy (eV)
C-H	CCCN=CCCc1cc[c]cc1 + [H] (hydrogen atom)	4.897
C-H	CCCN=CCCc1c[c]ccc1 + [H] (hydrogen atom)	4.879
C-H	CCCN=CCCc1[c]cccc1 + [H] (hydrogen atom)	4.876
C-C	[CH2]CC=NCCC + [c]1ccccc1 (phenyl radical)	4.503
C-H	[CH2]CCN=CCCc1ccccc1 + [H] (hydrogen atom)	4.416
C-H	C[CH]CN=CCCc1ccccc1 + [H] (hydrogen atom)	4.329
C-H	CCCN=[C]CCc1ccccc1 + [H] (hydrogen atom)	4.170
C-C	[CH]=NCCC + [CH2]Cc1ccccc1	3.957
C-C	[CH3] (methyl radical) + [CH2]CN=CCCc1ccccc1	3.942
C-H	CCCN=C[CH]Cc1ccccc1 + [H] (hydrogen atom)	3.849
C-H	CCCN=CC[CH]c1ccccc1 + [H] (hydrogen atom)	3.835
C-H	CC[CH]N=CCCc1ccccc1 + [H] (hydrogen atom)	3.799
C-C	[CH2]C (ethyl radical) + [CH2]N=CCCc1ccccc1	3.419
C-N	[CH2]CC + [N]=CCCc1ccccc1	3.310
C-C	[CH2]C=NCCC + [CH2]c1ccccc1 (benzyl radical)	2.914

## O=S(=O)(OCOC(F)(F)F)c1ccccc1

bond	radicals formed	bond dissociation enthalpy (eV)
C-F	O=S(=O)(OCO[C](F)F)c1ccccc1 + [F] (fluorine atom)	5.540
C-H	O=S(=O)(OCOC(F)(F)F)c1[c]cccc1 + [H] (hydrogen atom)	4.992
C-H	O=S(=O)(OCOC(F)(F)F)c1c[c]ccc1 + [H] (hydrogen atom)	4.923
C-H	O=S(=O)(OCOC(F)(F)F)c1cc[c]cc1 + [H] (hydrogen atom)	4.909
C-H	O=S(=O)(O[CH]OC(F)(F)F)c1ccccc1 + [H] (hydrogen atom)	4.444
C-O	[O]COS(=O)(=O)c1ccccc1 + F[C](F)F	4.384
C-O	[CH2]OS(=O)(=O)c1ccccc1 + [O]C(F)(F)F	4.362
C-O	[O]S(=O)(=O)c1ccccc1 + [CH2]OC(F)(F)F	3.923
C-S	O=[S](=O)OCOC(F)(F)F + [c]1ccccc1 (phenyl radical)	3.921
O-S	O=[S](=O)c1ccccc1 + [O]COC(F)(F)F	3.362